## Bond dissociation enthalpy by substituent (calculated, gas phase, 298.15 K, machine-learned potential, ±0.5 kcal/mol)

substituent	molecule	product	bond dissociation enthalpy (kcal/mol)
trimethylsilyl	CC#Cc1ccc([Si](C)(C)C)cc1	CC#Cc1c[c]c([Si](C)(C)C)cc1 + [H]	110.7
dimethylamino	CC#Cc1ccc(N(C)C)cc1	CC#Cc1c[c]c(N(C)C)cc1 + [H]	111.2
cyclobutyl	CC#Cc1ccc(C2CCC2)cc1	CC#Cc1c[c]c(C2CCC2)cc1 + [H]	112.0
methyl	CC#Cc1ccc(C)cc1	CC#Cc1c[c]c(C)cc1 + [H]	112.6
2-hydroxyethyl	CC#Cc1ccc(CCO)cc1	CC#Cc1c[c]c(CCO)cc1 + [H]	112.8
chloromethyl	CC#Cc1ccc(CCl)cc1	CC#Cc1c[c]c(CCl)cc1 + [H]	113.2
cyano	CC#Cc1ccc(C#N)cc1	CC#Cc1c[c]c(C#N)cc1 + [H]	114.5
fluoro	CC#Cc1ccc(F)cc1	CC#Cc1c[c]c(F)cc1 + [H]	115.2

substituent	molecule	product	bond dissociation enthalpy (kcal/mol)
dimethylamino	CSc1ccc(N(C)C)s1	CSc1[c]cc(N(C)C)s1 + [H]	115.3
methoxy	COc1ccc(SC)s1	COc1c[c]c(SC)s1 + [H]	115.5
amino	CSc1ccc(N)s1	CSc1[c]cc(N)s1 + [H]	115.5
hydroxy	CSc1ccc(O)s1	CSc1[c]cc(O)s1 + [H]	115.7
acetoxy	CSc1ccc(OC(C)=O)s1	CSc1[c]cc(OC(C)=O)s1 + [H]	115.7
tert-butyl	CSc1ccc(C(C)(C)C)s1	CSc1[c]cc(C(C)(C)C)s1 + [H]	115.7
cyclopropyl	CSc1ccc(C2CC2)s1	CSc1[c]cc(C2CC2)s1 + [H]	115.7
methylthio	CSc1ccc(SC)s1	CSc1[c]cc(SC)s1 + [H]	115.8
aminomethyl	CSc1ccc(CN)s1	CSc1[c]cc(CN)s1 + [H]	115.8
isopropyl	CSc1ccc(C(C)C)s1	CSc1[c]cc(C(C)C)s1 + [H]	115.8
ethyl	CCc1ccc(SC)s1	CCc1c[c]c(SC)s1 + [H]	115.8
methyl	CSc1ccc(C)s1	CSc1[c]cc(C)s1 + [H]	115.8
benzyl	CSc1ccc(Cc2ccccc2)s1	CSc1[c]cc(Cc2ccccc2)s1 + [H]	115.8
bromo	CSc1ccc(Br)s1	CSc1[c]cc(Br)s1 + [H]	115.9
mercapto	CSc1ccc(S)s1	CSc1[c]cc(S)s1 + [H]	115.9
acetamido	CSc1ccc(NC(C)=O)s1	CSc1[c]cc(NC(C)=O)s1 + [H]	115.9
phenyl	CSc1ccc(-c2ccccc2)s1	CSc1[c]cc(-c2ccccc2)s1 + [H]	116.0
chloro	CSc1ccc(Cl)s1	CSc1[c]cc(Cl)s1 + [H]	116.0
fluoro	CSc1ccc(F)s1	CSc1[c]cc(F)s1 + [H]	116.0
hydroxymethyl	CSc1ccc(CO)s1	CSc1[c]cc(CO)s1 + [H]	116.0
H	CSc1cccs1	CSc1[c]ccs1 + [H]	116.1
vinyl	C=Cc1ccc(SC)s1	C=Cc1c[c]c(SC)s1 + [H]	116.1
acetyl	CSc1ccc(C(C)=O)s1	CSc1[c]cc(C(C)=O)s1 + [H]	116.2
carbamoyl	CSc1ccc(C(N)=O)s1	CSc1[c]cc(C(N)=O)s1 + [H]	116.2
ethynyl	C#Cc1ccc(SC)s1	C#Cc1c[c]c(SC)s1 + [H]	116.3
methylsulfonyl	CSc1ccc(S(C)(=O)=O)s1	CSc1[c]cc(S(C)(=O)=O)s1 + [H]	116.4
methoxycarbonyl	COC(=O)c1ccc(SC)s1	COC(=O)c1c[c]c(SC)s1 + [H]	116.5
formyl	CSc1ccc(C=O)s1	CSc1[c]cc(C=O)s1 + [H]	116.5
carboxy	CSc1ccc(C(=O)O)s1	CSc1[c]cc(C(=O)O)s1 + [H]	116.5
nitro	CSc1ccc([N+](=O)[O-])s1	CSc1[c]cc([N+](=O)[O-])s1 + [H]	116.6
trifluoromethyl	CSc1ccc(C(F)(F)F)s1	CSc1[c]cc(C(F)(F)F)s1 + [H]	116.7
cyano	CSc1ccc(C#N)s1	CSc1[c]cc(C#N)s1 + [H]	116.8

substituent	molecule	product	bond dissociation enthalpy (kcal/mol)
H	O=S(=O)(NCS)c1ccccc1	O=S(=O)(NCS)c1c[c]ccc1 + [H]	112.6
dimethylamino	CN(C)c1cccc(S(=O)(=O)NCS)c1	CN(C)c1c[c]cc(S(=O)(=O)NCS)c1 + [H]	112.7
isopropyl	CC(C)c1cccc(S(=O)(=O)NCS)c1	CC(C)c1c[c]cc(S(=O)(=O)NCS)c1 + [H]	112.8
tert-butyl	CC(C)(C)c1cccc(S(=O)(=O)NCS)c1	CC(C)(C)c1c[c]cc(S(=O)(=O)NCS)c1 + [H]	112.8
cyclopropyl	O=S(=O)(NCS)c1cccc(C2CC2)c1	O=S(=O)(NCS)c1c[c]cc(C2CC2)c1 + [H]	112.9
aminomethyl	NCc1cccc(S(=O)(=O)NCS)c1	NCc1c[c]cc(S(=O)(=O)NCS)c1 + [H]	112.9
amino	Nc1cccc(S(=O)(=O)NCS)c1	Nc1c[c]cc(S(=O)(=O)NCS)c1 + [H]	113.0
ethyl	CCc1cccc(S(=O)(=O)NCS)c1	CCc1c[c]cc(S(=O)(=O)NCS)c1 + [H]	113.1
acetamido	CC(=O)Nc1cccc(S(=O)(=O)NCS)c1	CC(=O)Nc1c[c]cc(S(=O)(=O)NCS)c1 + [H]	113.1
methyl	Cc1cccc(S(=O)(=O)NCS)c1	Cc1c[c]cc(S(=O)(=O)NCS)c1 + [H]	113.1
phenyl	O=S(=O)(NCS)c1cccc(-c2ccccc2)c1	O=S(=O)(NCS)c1c[c]cc(-c2ccccc2)c1 + [H]	113.1
methylthio	CSc1cccc(S(=O)(=O)NCS)c1	CSc1c[c]cc(S(=O)(=O)NCS)c1 + [H]	113.2
methoxy	COc1cccc(S(=O)(=O)NCS)c1	COc1c[c]cc(S(=O)(=O)NCS)c1 + [H]	113.2
hydroxymethyl	O=S(=O)(NCS)c1cccc(CO)c1	O=S(=O)(NCS)c1c[c]cc(CO)c1 + [H]	113.2
vinyl	C=Cc1cccc(S(=O)(=O)NCS)c1	C=Cc1c[c]cc(S(=O)(=O)NCS)c1 + [H]	113.2
hydroxy	O=S(=O)(NCS)c1cccc(O)c1	O=S(=O)(NCS)c1c[c]cc(O)c1 + [H]	113.2
mercapto	O=S(=O)(NCS)c1cccc(S)c1	O=S(=O)(NCS)c1c[c]cc(S)c1 + [H]	113.3
bromo	O=S(=O)(NCS)c1cccc(Br)c1	O=S(=O)(NCS)c1c[c]cc(Br)c1 + [H]	113.3
acetyl	CC(=O)c1cccc(S(=O)(=O)NCS)c1	CC(=O)c1c[c]cc(S(=O)(=O)NCS)c1 + [H]	113.4
carbamoyl	NC(=O)c1cccc(S(=O)(=O)NCS)c1	NC(=O)c1c[c]cc(S(=O)(=O)NCS)c1 + [H]	113.4
formyl	O=Cc1cccc(S(=O)(=O)NCS)c1	O=Cc1c[c]cc(S(=O)(=O)NCS)c1 + [H]	113.4
chloro	O=S(=O)(NCS)c1cccc(Cl)c1	O=S(=O)(NCS)c1c[c]cc(Cl)c1 + [H]	113.5
acetoxy	CC(=O)Oc1cccc(S(=O)(=O)NCS)c1	CC(=O)Oc1c[c]cc(S(=O)(=O)NCS)c1 + [H]	113.5
ethynyl	C#Cc1cccc(S(=O)(=O)NCS)c1	C#Cc1c[c]cc(S(=O)(=O)NCS)c1 + [H]	113.5
fluoro	O=S(=O)(NCS)c1cccc(F)c1	O=S(=O)(NCS)c1c[c]cc(F)c1 + [H]	113.5
methoxycarbonyl	COC(=O)c1cccc(S(=O)(=O)NCS)c1	COC(=O)c1c[c]cc(S(=O)(=O)NCS)c1 + [H]	113.6
methylsulfonyl	CS(=O)(=O)c1cccc(S(=O)(=O)NCS)c1	CS(=O)(=O)c1c[c]cc(S(=O)(=O)NCS)c1 + [H]	113.7
carboxy	O=C(O)c1cccc(S(=O)(=O)NCS)c1	O=C(O)c1c[c]cc(S(=O)(=O)NCS)c1 + [H]	113.7
trifluoromethyl	O=S(=O)(NCS)c1cccc(C(F)(F)F)c1	O=S(=O)(NCS)c1c[c]cc(C(F)(F)F)c1 + [H]	113.8
cyano	N#Cc1cccc(S(=O)(=O)NCS)c1	N#Cc1c[c]cc(S(=O)(=O)NCS)c1 + [H]	113.9
nitro	O=[N+]([O-])c1cccc(S(=O)(=O)NCS)c1	O=[N+]([O-])c1c[c]cc(S(=O)(=O)NCS)c1 + [H]	114.0